**Bond dissociation enthalpy by substituent (calculated, gas phase, 298.15 K, machine-learned potential, ±2 kJ/mol)**

| substituent | molecule | product | bond dissociation enthalpy (kJ/mol) |
| --- | --- | --- | --- |
| dimethylamino | CN(C)COC(=N)CBr | CN(C)COC(=[N])CBr + [H] | 416 |
| dimethylphosphino | CP(C)COC(=N)CBr | CP(C)COC(=[N])CBr + [H] | 416 |
| tert-butyl | CC(C)(C)COC(=N)CBr | CC(C)(C)COC(=[N])CBr + [H] | 416 |
| vinyl | C=CCOC(=N)CBr | C=CCOC(=[N])CBr + [H] | 418 |
| H | COC(=N)CBr | COC(=[N])CBr + [H] | 419 |
| methylsulfinyl | CS(=O)COC(=N)CBr | CS(=O)COC(=[N])CBr + [H] | 422 |
| difluoromethyl | N=C(CBr)OCC(F)F | [N]=C(CBr)OCC(F)F + [H] | 423 |
| cyano | N#CCOC(=N)CBr | [N]=C(CBr)OCC#N + [H] | 426 |